Electron affinities of radicals, calculated (isolated molecules, 298.15 K, machine-learned potential, ±0.5 kcal/mol)

radical: anion | electron affinity (kcal/mol)
CN(CC[NH])[N+](=O)[O-]: CN(CC[NH-])[N+](=O)[O-] | 32.9
CN(CC[O])[N+](=O)[O-]: CN(CC[O-])[N+](=O)[O-] | 60.1
CN([CH]S(C)(=O)=O)[N+](=O)[O-]: CN([CH-]S(C)(=O)=O)[N+](=O)[O-] | 61.9
[CH2]S(=O)(=O)CN(C)[N+](=O)[O-]: [CH2-]S(=O)(=O)CN(C)[N+](=O)[O-] | 63.9
CN(C[S])[N+](=O)[O-]: CN(C[S-])[N+](=O)[O-] | 63.8